Computed isomers (isolated molecules, 298.15 K)

**C14H13F3O4 (±0.013 eV)**

isomer: enthalpy above the lowest of these (eV)
O=C[C@H]1CC[C@@H](OC(F)(F)F)[C@H]1C(=O)Oc1ccccc1: 0.116
O=C[C@H]1CC[C@@H](OC(F)(F)F)[C@@H]1C(=O)Oc1ccccc1: 0.079
O=C[C@H]1CC[C@H](OC(F)(F)F)[C@H]1C(=O)Oc1ccccc1: 0.058
O=C[C@H]1CC[C@H](OC(F)(F)F)[C@@H]1C(=O)Oc1ccccc1: 0.000

**C9H18N2O2S (±0.01 eV)**

CO[C@H]1CSC[C@H]2CC[C@H](NN)O[C@H]21: 0.190
CO[C@H]1CSC[C@H]2CC[C@@H](NN)O[C@@H]21: 0.181
CO[C@H]1CSC[C@H]2CC[C@H](NN)O[C@@H]21: 0.017
CO[C@H]1CSC[C@H]2CC[C@@H](NN)O[C@H]21: 0.000

**C6H13NO2S2 (±0.009 eV)**

NS(=O)(=O)[C@H]1CCCC[C@@H]1S: 0.004
NS(=O)(=O)[C@H]1CCCC[C@H]1S: 0.000

**C7H13FO2 (±0.009 eV)**

OCC[C@H]1COC[C@H](F)C1: 0.017
OCC[C@H]1COC[C@@H](F)C1: 0.000

**C2H6BFO2 (±0.013 eV)**

C[C@H](F)B(O)O: 0.038
OB(O)CCF: 0.000

**C4H10N2O4S (±0.02 eV)**

C[C@]1(S(N)(=O)=O)O[C@@H]1OCN: 1.805
CN(C)N(C(=O)O)S(C)(=O)=O: 1.232
COCNC(=O)NS(C)(=O)=O: 0.388
CS(=O)(=O)NC(=O)NCCO: 0.055
CS(=O)(=O)N[C@H](CN)C(=O)O: 0.000